# Reaction energies, computed (gas phase, 298.15 K, machine-learned potential, ±0.9 kcal/mol)

reaction: type | heat of reaction (kcal/mol)
- C=Cc1cccc(S(=O)(=O)OC)c1 + O[N+](=O)[O-] -> C=Cc1cc(S(=O)(=O)OC)ccc1[N+](=O)[O-] + O: nitration of the aromatic ring with nitric acid | -23.6
- C=Cc1cccc(S(=O)(=O)OC)c1 + C=CC=C -> COS(=O)(=O)c1cccc(C2CC=CCC2)c1: Diels-Alder reaction with 1,3-butadiene | -36.9
- CC(=O)CCOS(=O)(=O)c1ccccc1 + CN -> CN=C(C)CCOS(=O)(=O)c1ccccc1 + O: imine formation with methylamine | 1.0
- CC(=O)CCOS(=O)(=O)c1ccccc1 + O -> CC(O)(O)CCOS(=O)(=O)c1ccccc1: hydration of the carbonyl group | -6.4
- CC(=O)COS(=O)(=O)c1ccccc1 + NO -> CC(COS(=O)(=O)c1ccccc1)=NO + O: oxime formation | -12.4
- CC(=O)COS(=O)(=O)c1ccccc1 + [H][H] -> CC(O)COS(=O)(=O)c1ccccc1: hydrogenation of the C=O bond | -17.2
- CC(=O)NCOS(=O)(=O)c1ccccc1 + O[N+](=O)[O-] -> CC(=O)NCOS(=O)(=O)c1ccccc1[N+](=O)[O-] + O: nitration of the aromatic ring with nitric acid | -18.9
- CC(=O)NCOS(=O)(=O)c1ccccc1 + O -> CC(=O)NCO + O=S(=O)(O)c1ccccc1: hydrolysis of the sulfonate or sulfate | 4.0